**Computed geometry (isolated molecules, Å, at the energy minimum)**

CC(=S)OCCc1ccccc1, C10H12OS

24
CC(=S)OCCc1ccccc1
C 2.00 -4.02 0.73
C 1.31 -2.89 0.04
S 0.22 -3.07 -1.17
O 1.71 -1.73 0.56
C 1.15 -0.51 0.06
C -0.16 -0.18 0.77
C -0.75 1.07 0.18
C -1.53 1.00 -0.97
C -2.05 2.15 -1.55
C -1.78 3.40 -0.99
C -1.00 3.48 0.16
C -0.49 2.32 0.74
H 1.71 -4.03 1.78
H 1.73 -4.97 0.27
H 3.08 -3.87 0.68
H 1.90 0.25 0.27
H 0.99 -0.60 -1.01
H 0.04 -0.05 1.84
H -0.84 -1.01 0.65
H -1.73 0.03 -1.41
H -2.65 2.08 -2.44
H -2.18 4.29 -1.44
H -0.79 4.44 0.61
H 0.11 2.39 1.64

Rotational constants (GHz): 2.201, 0.360, 0.319

C#CC[C@@](O)(CCC#N)OC, C8H11NO2

22
C#CC[C@@](O)(CCC#N)OC
C 0.48 -0.63 3.73
C -0.09 -0.29 2.72
C -0.75 0.06 1.47
C 0.07 -0.42 0.26
O 0.46 -1.75 0.41
C -0.73 -0.37 -1.03
C -1.15 1.05 -1.41
C -1.82 1.08 -2.71
N -2.34 1.08 -3.74
O 1.19 0.45 0.23
C 2.15 0.16 -0.78
H 0.97 -0.91 4.63
H -0.88 1.14 1.41
H -1.73 -0.42 1.44
H 0.81 -1.85 1.30
H -1.61 -1.01 -0.92
H -0.13 -0.81 -1.83
H -0.28 1.70 -1.44
H -1.84 1.46 -0.67
H 3.03 0.75 -0.53
H 1.79 0.45 -1.77
H 2.40 -0.90 -0.79

Rotational constants (GHz): 2.075, 0.593, 0.529

OCCc1ccc(F)s1, C6H7FOS

16
OCCc1ccc(F)s1
O -1.83 1.63 0.07
C -1.18 1.43 -1.16
C -0.74 -0.02 -1.34
C 0.24 -0.44 -0.29
C -0.02 -1.06 0.90
C 1.14 -1.24 1.72
C 2.23 -0.73 1.11
F 3.48 -0.73 1.58
S 1.92 -0.05 -0.43
H -1.23 1.35 0.77
H -1.90 1.69 -1.93
H -0.31 2.09 -1.26
H -0.31 -0.15 -2.34
H -1.62 -0.67 -1.27
H -1.01 -1.39 1.18
H 1.16 -1.71 2.69

Rotational constants (GHz): 3.086, 0.825, 0.751

N[C@@H]1CCN(S)C1, C4H10N2S

17
N[C@@H]1CCN(S)C1
N 1.60 -0.97 -1.18
C 0.78 0.19 -0.88
C 1.08 0.69 0.55
C -0.19 0.41 1.36
N -0.90 -0.58 0.54
S -2.46 -0.98 1.02
C -0.73 -0.10 -0.83
H 1.36 -1.72 -0.54
H 1.40 -1.32 -2.11
H 1.00 0.95 -1.62
H 1.34 1.74 0.57
H 1.93 0.13 0.94
H -0.02 0.01 2.36
H -0.80 1.32 1.45
H -3.06 0.23 0.90
H -1.05 -0.85 -1.55
H -1.30 0.83 -0.99

Rotational constants (GHz): 4.476, 1.432, 1.237

CCC[C@@H](OC(C)=O)[S@](C)=O, C7H14O3S

25
CCC[C@@H](OC(C)=O)[S@](C)=O
C 2.29 -1.95 1.89
C 1.49 -0.73 1.43
C 0.62 -1.07 0.23
C -0.13 0.13 -0.30
O -0.67 -0.22 -1.58
C -1.14 0.82 -2.30
C -1.71 0.37 -3.60
O -1.10 1.96 -1.90
S -1.57 0.58 0.79
C -0.84 2.08 1.46
O -1.63 -0.42 1.89
H 2.95 -2.30 1.09
H 2.91 -1.71 2.75
H 1.62 -2.76 2.16
H 2.17 0.08 1.17
H 0.86 -0.39 2.25
H -0.10 -1.85 0.50
H 1.23 -1.45 -0.58
H 0.50 1.01 -0.41
H -1.00 -0.26 -4.12
H -2.61 -0.23 -3.41
H -1.97 1.23 -4.20
H 0.10 1.84 1.94
H -0.71 2.78 0.64
H -1.55 2.47 2.19

Rotational constants (GHz): 1.312, 0.629, 0.503

CC(C)[C@@H]1CN[C@@H]2NCC[C@@H]2C1, C10H20N2

32
CC(C)[C@@H]1CN[C@@H]2NCC[C@@H]2C1
C 0.62 2.48 1.84
C 1.03 1.01 1.74
C 1.28 0.46 3.14
C -0.02 0.18 0.98
C 0.39 -1.29 0.87
N -0.65 -2.05 0.19
C -0.98 -1.61 -1.14
N 0.07 -1.80 -2.16
C -0.31 -0.91 -3.26
C -1.28 0.17 -2.69
C -1.32 -0.11 -1.19
C -0.27 0.71 -0.43
H 1.34 3.03 2.45
H 0.57 2.96 0.87
H -0.36 2.57 2.31
H 1.97 0.95 1.18
H 1.96 1.11 3.69
H 1.71 -0.54 3.13
H 0.34 0.41 3.70
H -0.96 0.22 1.54
H 1.37 -1.34 0.37
H 0.51 -1.73 1.85
H -0.42 -3.03 0.17
H -1.85 -2.17 -1.47
H 0.94 -1.47 -1.76
H -0.82 -1.49 -4.03
H 0.58 -0.48 -3.72
H -2.27 0.06 -3.13
H -0.93 1.18 -2.90
H -2.30 0.07 -0.76
H 0.67 0.70 -0.98
H -0.60 1.75 -0.41

Rotational constants (GHz): 1.824, 0.586, 0.497